# Conformers, computed (gas phase, atoms numbered as in the SMILES, hydrogens last, from a machine-learned potential, ±0.4 kJ/mol)

## CS[C@@H](CCCc1ccccc1)CC(C)=O

conformer: shape, relative energy (kJ/mol)
1: C1-S2-C3-C4 114°; S2-C3-C4-C5 -177°; C3-C4-C5-C6 54°; C4-C5-C6-C7 54°; C5-C6-C7-C8 63°, 0.0
2: C1-S2-C3-C4 -55°; S2-C3-C4-C5 -52°; C3-C4-C5-C6 -58°; C4-C5-C6-C7 -176°; C5-C6-C7-C8 -83°, 0.9
3: C1-S2-C3-C4 -54°; S2-C3-C4-C5 -52°; C3-C4-C5-C6 -58°; C4-C5-C6-C7 -176°; C5-C6-C7-C8 92°, 1.9
4: C1-S2-C3-C4 -61°; S2-C3-C4-C5 -62°; C3-C4-C5-C6 178°; C4-C5-C6-C7 60°; C5-C6-C7-C8 70°, 2.4
5: C1-S2-C3-C4 -74°; S2-C3-C4-C5 -171°; C3-C4-C5-C6 174°; C4-C5-C6-C7 -179°; C5-C6-C7-C8 91°, 3.2

## COC(Cc1cccs1)(OC)C(C)=O

1: C1-O2-C3-C4 -65°; O2-C3-C4-C5 -60°; C3-C4-C5-C6 75°; O2-C3-O10-C11 63°; O2-C3-C12-C13 18°, 0.0
2: C1-O2-C3-C4 60°; O2-C3-C4-C5 163°; C3-C4-C5-C6 65°; O2-C3-O10-C11 -59°; O2-C3-C12-C13 -44°, 6.2
3: C1-O2-C3-C4 -54°; O2-C3-C4-C5 -64°; C3-C4-C5-C6 23°; O2-C3-O10-C11 55°; O2-C3-C12-C13 176°, 6.9
4: C1-O2-C3-C4 -72°; O2-C3-C4-C5 65°; C3-C4-C5-C6 63°; O2-C3-O10-C11 60°; O2-C3-C12-C13 23°, 9.3